# Enthalpies of homolysis (calculated, gas phase, 298.15 K, from a machine-learned potential, ±1.9 kJ/mol)

## SCCc1ccccc1

bond	radicals formed	enthalpy of homolysis (kJ/mol)
C-S	sulfanyl radical, [SH] + [CH2]Cc1ccccc1	317.4
C-C	[CH2]S + benzyl radical, [CH2]c1ccccc1	301.4
C-C	[CH2]CS + phenyl radical, [c]1ccccc1	428.9
S-H	[S]CCc1ccccc1 + hydrogen atom, [H]	366.6
C-H	S[CH]Cc1ccccc1 + hydrogen atom, [H]	393.2
C-H	SC[CH]c1ccccc1 + hydrogen atom, [H]	367.8
C-H	SCCc1[c]cccc1 + hydrogen atom, [H]	470.2
C-H	SCCc1c[c]ccc1 + hydrogen atom, [H]	471.0
C-H	SCCc1cc[c]cc1 + hydrogen atom, [H]	472.5

## [N-]=[N+]=NC(=O)CCBr

bond	radicals formed	enthalpy of homolysis (kJ/mol)
C-N	[N]=[N+]=[N-] + O=[C]CCBr	328.0
C-C	[N-]=[N+]=N[C]=O + [CH2]CBr	364.1
C-C	[CH2]C(=O)N=[N+]=[N-] + [CH2]Br	353.3
C-Br	[CH2]CC(=O)N=[N+]=[N-] + bromine atom, [Br]	293.0
C-H	[N-]=[N+]=NC(=O)[CH]CBr + hydrogen atom, [H]	386.5
C-H	[N-]=[N+]=NC(=O)C[CH]Br + hydrogen atom, [H]	415.0

## [SiH3]CCBr

bond	radicals formed	enthalpy of homolysis (kJ/mol)
C-Si	[SiH3] + [CH2]CBr	349.8
C-C	[CH2][SiH3] + [CH2]Br	363.8
C-Br	[CH2]C[SiH3] + bromine atom, [Br]	288.2
Si-H	[SiH2]CCBr + hydrogen atom, [H]	385.8
C-H	[SiH3][CH]CBr + hydrogen atom, [H]	403.3
C-H	[SiH3]C[CH]Br + hydrogen atom, [H]	406.4

## [SiH3]CCCCl

bond	radicals formed	enthalpy of homolysis (kJ/mol)
C-Si	[SiH3] + [CH2]CCCl	359.5
C-C	[CH2][SiH3] + [CH2]CCl	361.2
C-C	[CH2]C[SiH3] + [CH2]Cl	361.3
C-Cl	[CH2]CC[SiH3] + chlorine atom, [Cl]	356.8
Si-H	[SiH2]CCCCl + hydrogen atom, [H]	387.4
C-H	[SiH3][CH]CCCl + hydrogen atom, [H]	410.2
C-H	[SiH3]C[CH]CCl + hydrogen atom, [H]	401.7
C-H	[SiH3]CC[CH]Cl + hydrogen atom, [H]	408.9

## C#CCC(CF)=NC

bond	radicals formed	enthalpy of homolysis (kJ/mol)
C-C	[C]#C + [CH2]C(CF)=NC	471.6
C-C	C#C[CH2] + CN=[C]CF	316.8
C-C	C#CC[C]=NC + [CH2]F	369.0
C-F	C#CCC([CH2])=NC + fluorine atom, [F]	418.2
C-N	C#CCC(=[N])CF + methyl radical, [CH3]	307.9
C-H	[C]#CCC(CF)=NC + hydrogen atom, [H]	559.1
C-H	C#C[CH]C(CF)=NC + hydrogen atom, [H]	344.8
C-H	C#CCC([CH]F)=NC + hydrogen atom, [H]	368.7
C-H	C#CCC(CF)=N[CH2] + hydrogen atom, [H]	365.5

## C=C(C)C(C)=NC

bond	radicals formed	enthalpy of homolysis (kJ/mol)
C-C	C=[C]C(C)=NC + methyl radical, [CH3]	394.5
C-C	C=[C]C + C[C]=NC	404.8
C-C	C=C(C)[C]=NC + methyl radical, [CH3]	362.7
C-N	C=C(C)C(C)=[N] + methyl radical, [CH3]	302.2
C-H	[CH]=C(C)C(C)=NC + hydrogen atom, [H]	462.8
C-H	[CH2]C(=C)C(C)=NC + hydrogen atom, [H]	378.6
C-H	[CH2]C(=NC)C(=C)C + hydrogen atom, [H]	388.4
C-H	[CH2]N=C(C)C(=C)C + hydrogen atom, [H]	347.8